Calculated tautomeric equilibria (gas phase, 298.15 K, ±0.014 to 0.03 eV):

{"tautomer_a": "NC(CCC(=O)O)c1ccc(C(F)(F)F)cc1", "tautomer_b": "NC(CC=C(O)O)c1ccc(C(F)(F)F)cc1", "delta_h_a_to_b_ev": 0.923, "delta_g_a_to_b_ev": 0.936, "b_at_equilibrium": "<1"}
{"tautomer_a": "NC(CCl)CC(=O)O", "tautomer_b": "NC(C=C(O)O)CCl", "delta_h_a_to_b_ev": 0.812, "delta_g_a_to_b_ev": 0.838, "b_at_equilibrium": "<1"}
{"tautomer_a": "NC(CF)CC(=O)O", "tautomer_b": "NC(C=C(O)O)CF", "delta_h_a_to_b_ev": 0.812, "delta_g_a_to_b_ev": 0.841, "b_at_equilibrium": "<1"}
{"tautomer_a": "NC(CS)C(=O)O", "tautomer_b": "NC(CS)=C(O)O", "delta_h_a_to_b_ev": 0.904, "delta_g_a_to_b_ev": 0.869, "b_at_equilibrium": "<1"}
{"tautomer_a": "NC(CS)C(=O)O", "tautomer_b": "N=C(CS)C(O)O", "delta_h_a_to_b_ev": 0.884, "delta_g_a_to_b_ev": 0.842, "b_at_equilibrium": "<1"}
{"tautomer_a": "NC(CS)C(=O)O", "tautomer_b": "NC(=CS)C(O)O", "delta_h_a_to_b_ev": 0.902, "delta_g_a_to_b_ev": 0.862, "b_at_equilibrium": "<1"}
{"tautomer_a": "NC(CS)C(=O)O", "tautomer_b": "NC(C=S)C(O)O", "delta_h_a_to_b_ev": 1.158, "delta_g_a_to_b_ev": 1.141, "b_at_equilibrium": "<1"}
{"tautomer_a": "NC(Cc1ccccc1)C[N+](=O)[O-]", "tautomer_b": "NC(C=[N+]([O-])O)Cc1ccccc1", "delta_h_a_to_b_ev": 0.514, "delta_g_a_to_b_ev": 0.498, "b_at_equilibrium": "<1"}
{"tautomer_a": "NC(S)CC(=O)O", "tautomer_b": "NC(S)C=C(O)O", "delta_h_a_to_b_ev": 0.884, "delta_g_a_to_b_ev": 0.903, "b_at_equilibrium": "<1"}
{"tautomer_a": "NCC(N)C[N+](=O)[O-]", "tautomer_b": "NCC(N)C=[N+]([O-])O", "delta_h_a_to_b_ev": 0.597, "delta_g_a_to_b_ev": 0.564, "b_at_equilibrium": "<1"}
{"tautomer_a": "NCC(N)[N+](=O)[O-]", "tautomer_b": "NCC(N)=[N+]([O-])O", "delta_h_a_to_b_ev": 0.453, "delta_g_a_to_b_ev": 0.443, "b_at_equilibrium": "<1"}
{"tautomer_a": "C#CC(O)CC=O", "tautomer_b": "C#CC(O)C=CO", "delta_h_a_to_b_ev": 0.361, "delta_g_a_to_b_ev": 0.359, "b_at_equilibrium": "<1"}
{"tautomer_a": "C#CCC(O)CC(=O)O", "tautomer_b": "C#CCC(O)C=C(O)O", "delta_h_a_to_b_ev": 1.005, "delta_g_a_to_b_ev": 1.012, "b_at_equilibrium": "<1"}
{"tautomer_a": "C#CCC(O)CNC(C)=O", "tautomer_b": "C#CCC(O)CNC(=C)O", "delta_h_a_to_b_ev": 1.135, "delta_g_a_to_b_ev": 1.178, "b_at_equilibrium": "<1"}
{"tautomer_a": "C#CCC(O)CNC(C)=O", "tautomer_b": "C#CCC(O)CN=C(C)O", "delta_h_a_to_b_ev": 0.558, "delta_g_a_to_b_ev": 0.588, "b_at_equilibrium": "<1"}
{"tautomer_a": "C#CCC(O)C[N+](=O)[O-]", "tautomer_b": "C#CCC(O)C=[N+]([O-])O", "delta_h_a_to_b_ev": 0.543, "delta_g_a_to_b_ev": 0.545, "b_at_equilibrium": "<1"}